# Reaction energies, calculated (isolated molecules, 298.15 K, from a machine-learned potential, ±0.03 eV)

reaction: ΔH (eV) | Gibbs energy of reaction (eV)
- CN(C)C=Cc1ccccc1 + O (water) ⇌ CN(C)CC(O)c1ccccc1: -0.210 | 0.297
- CN(C)C=Cc1ccccc1 + Br (hydrogen bromide) ⇌ CN(C)C(Br)Cc1ccccc1: -0.699 | -0.230
- CN(C)C=Cc1ccccc1 + ClCl (chlorine) ⇌ CN(C=Cc1ccccc1)CCl + Cl (hydrogen chloride): -1.434 | -1.401
- CN(C)C=Cc1ccccc1 + Br (hydrogen bromide) ⇌ CN(C)CC(Br)c1ccccc1: -0.355 | 0.120
- Cc1cnc(N)[nH]1 + O[N+](=O)[O-] (nitric acid) ⇌ Cc1[nH]c(N)nc1[N+](=O)[O-] + O (water): -1.310 | -1.259
- Cc1cnc(N)[nH]1 + ClCl (chlorine) ⇌ Nc1ncc(CCl)[nH]1 + Cl (hydrogen chloride): -1.201 | -1.186
- NC(=O)c1cc(C(=O)O)no1 + CO (methanol) ⇌ COC(=O)c1cc(C(N)=O)on1 + O (water): -0.238 | -0.187
- NC(=O)c1cc(C(=O)O)no1 ⇌ NC(=O)c1ccno1 + O=C=O (carbon dioxide): -0.399 | -0.853
- NC(=O)c1cc(C(=O)O)no1 + C (methane) ⇌ Cc1cc(C(=O)O)no1 + NC=O (formamide): 0.162 | 0.060
- NC(=O)c1cc(C(=O)O)no1 + O[N+](=O)[O-] (nitric acid) ⇌ NC(=O)c1onc(C(=O)O)c1[N+](=O)[O-] + O (water): -0.643 | -0.556